## Calculated isomers (gas phase, 298.15 K)

### C3H5NS (±0.15 kcal/mol)

isomer: enthalpy above the lowest of these (kcal/mol)
C=C/C=N\S: 1.2
C=C/C=N/S: 0.0

### C15H22N4O4 (±1 kcal/mol)

NC(=O)CCOc1cnncc1CNC[C@H]1CCO[C@H]2CO[C@@H]12: 24.8
CNc1cn(C(=O)[C@H]2CCOC2)c(N)c1N(C[C@H]1CO1)C(C)=O: 0.0

### C8H10O3 (±0.2 kcal/mol)

C#CC/C(O)=C/C(=O)COC: 0.0
C#CC/C(O)=C\C(=O)COC: 8.4

### C16H22N4O2S (±0.3 kcal/mol)

CC(=O)N[C@H]1CC[C@@]2(NC(=O)c3ncccc3C)NCS[C@H]2C1: 0.0
CC(=O)N[C@H]1CC[C@@]2(NC(=O)c3ncccc3C)NCS[C@@H]2C1: 2.3
CC(=O)N[C@H]1CC[C@]2(NC(=O)c3ncccc3C)NCS[C@@H]2C1: 0.7
CC(=O)N[C@H]1CC[C@]2(NC(=O)c3ncccc3C)NCS[C@H]2C1: 1.7

### C8H16O2S2 (±0.2 kcal/mol)

CS[C@H]1CCC[C@H](S(C)(=O)=O)C1: 1.1
CS[C@H]1CCC[C@@H](S(C)(=O)=O)C1: 0.0

### C7H12O2S (±0.2 kcal/mol)

C=C(C)[C@H](C=O)C[S@@](C)=O: 0.0
C=C(C)[C@H](C=O)C[S@](C)=O: 0.4

### C11H18S (±0.2 kcal/mol)

C1C[C@H]2CCC[C@@]23CSC[C@@H]3C1: 19.4
C1C[C@H]2CCC[C@]23CSC[C@@H]3C1: 0.0
C1C[C@H]2CCC[C@]23CSC[C@H]3C1: 0.4
C1C[C@H]2CCC[C@@]23CSC[C@H]3C1: 1.0

### C17H24N2O (±0.3 kcal/mol)

O=C(Nc1ccccc1)N[C@H]1CC[C@@H]2CCCC[C@H]2C1: 0.0
O=C(Nc1ccccc1)N[C@H]1CC[C@H]2CCCC[C@H]2C1: 8.3
O=C(Nc1ccccc1)N[C@H]1CC[C@@H]2CCCC[C@@H]2C1: 2.8
O=C(Nc1ccccc1)N[C@H]1CC[C@H]2CCCC[C@@H]2C1: 0.9